Conformers of NN[C@]12CC[C@@H](Cl)[C@H](OCc3nc(F)c[nH]3)[C@H]1CC[C@H](Br)C2 (computed, gas phase, atoms numbered as in the SMILES, hydrogens last, ±0.4 kJ/mol)

{"conformer": "1", "shape": "H23-N1-N2-C3 -97°; N1-N2-C3-C4 -67°; C6-C8-O9-C10 158°; C8-O9-C10-C11 148°; O9-C10-C11-N12 158°", "delta_e_kj_per_mol": 0.00}
{"conformer": "2", "shape": "H23-N1-N2-C3 -95°; N1-N2-C3-C4 -72°; C6-C8-O9-C10 53°; C8-O9-C10-C11 -112°; O9-C10-C11-N12 172°", "delta_e_kj_per_mol": 2.53}
{"conformer": "3", "shape": "H23-N1-N2-C3 81°; N1-N2-C3-C4 -57°; C6-C8-O9-C10 157°; C8-O9-C10-C11 148°; O9-C10-C11-N12 155°", "delta_e_kj_per_mol": 3.90}
{"conformer": "4", "shape": "H23-N1-N2-C3 -34°; N1-N2-C3-C4 -63°; C6-C8-O9-C10 105°; C8-O9-C10-C11 75°; O9-C10-C11-N12 -91°", "delta_e_kj_per_mol": 17.05}
{"conformer": "5", "shape": "H23-N1-N2-C3 79°; N1-N2-C3-C4 -69°; C6-C8-O9-C10 85°; C8-O9-C10-C11 55°; O9-C10-C11-N12 74°", "delta_e_kj_per_mol": 17.22}